Bond dissociation enthalpies (computed, gas phase, 298.15 K, machine-learned potential, ±0.02 eV):

NC(=O)c1ccccc1C=O

bond: radicals formed; bond dissociation enthalpy (eV)
C-N: amino radical ([NH2]) + O=[C]c1ccccc1C=O; 4.212
C-C: N[C]=O + O=Cc1[c]cccc1; 4.237
C-C: NC(=O)c1[c]cccc1 + formyl radical ([CH]=O); 4.064
N-H: [NH]C(=O)c1ccccc1C=O + hydrogen atom ([H]); 4.826
C-H: NC(=O)c1[c]cccc1C=O + hydrogen atom ([H]); 4.842
C-H: NC(=O)c1c[c]ccc1C=O + hydrogen atom ([H]); 4.896
C-H: NC(=O)c1cc[c]cc1C=O + hydrogen atom ([H]); 4.889
C-H: NC(=O)c1ccc[c]c1C=O + hydrogen atom ([H]); 4.883
C-H: NC(=O)c1ccccc1[C]=O + hydrogen atom ([H]); 3.907

NC(=O)c1ccccc1CO

C-N: amino radical ([NH2]) + O=[C]c1ccccc1CO; 4.326
C-C: N[C]=O + OCc1[c]cccc1; 4.461
C-C: NC(=O)c1[c]cccc1 + [CH2]O; 4.318
C-O: [CH2]c1ccccc1C(N)=O + hydroxyl radical ([OH]); 3.701
N-H: [NH]C(=O)c1ccccc1CO + hydrogen atom ([H]); 4.864
C-H: NC(=O)c1[c]cccc1CO + hydrogen atom ([H]); 4.826
C-H: NC(=O)c1c[c]ccc1CO + hydrogen atom ([H]); 4.905
C-H: NC(=O)c1cc[c]cc1CO + hydrogen atom ([H]); 4.890
C-H: NC(=O)c1ccc[c]c1CO + hydrogen atom ([H]); 4.902
C-H: NC(=O)c1ccccc1[CH]O + hydrogen atom ([H]); 3.710
O-H: NC(=O)c1ccccc1C[O] + hydrogen atom ([H]); 4.657

NC(=O)c1ccccc1Cc1ccccc1

C-N: amino radical ([NH2]) + O=[C]c1ccccc1Cc1ccccc1; 4.255
C-C: N[C]=O + [c]1ccccc1Cc1ccccc1; 4.364
C-C: NC(=O)c1[c]cccc1 + benzyl radical ([CH2]c1ccccc1); 3.854
C-C: [CH2]c1ccccc1C(N)=O + phenyl radical ([c]1ccccc1); 4.002
N-H: [NH]C(=O)c1ccccc1Cc1ccccc1 + hydrogen atom ([H]); 4.829
C-H: NC(=O)c1[c]cccc1Cc1ccccc1 + hydrogen atom ([H]); 4.858
C-H: NC(=O)c1c[c]ccc1Cc1ccccc1 + hydrogen atom ([H]); 4.902
C-H: NC(=O)c1cc[c]cc1Cc1ccccc1 + hydrogen atom ([H]); 4.886
C-H: NC(=O)c1ccc[c]c1Cc1ccccc1 + hydrogen atom ([H]); 4.886
C-H: NC(=O)c1ccccc1[CH]c1ccccc1 + hydrogen atom ([H]); 3.691
C-H: NC(=O)c1ccccc1Cc1[c]cccc1 + hydrogen atom ([H]); 4.908
C-H: NC(=O)c1ccccc1Cc1c[c]ccc1 + hydrogen atom ([H]); 4.871
C-H: NC(=O)c1ccccc1Cc1cc[c]cc1 + hydrogen atom ([H]); 4.889

NC(=O)c1ccccc1N

C-N: amino radical ([NH2]) + Nc1ccccc1[C]=O; 4.221
C-C: N[C]=O + Nc1[c]cccc1; 4.530
C-N: NC(=O)c1[c]cccc1 + amino radical ([NH2]); 4.582
N-H: [NH]C(=O)c1ccccc1N + hydrogen atom ([H]); 4.770
C-H: NC(=O)c1[c]cccc1N + hydrogen atom ([H]); 4.765
C-H: NC(=O)c1c[c]ccc1N + hydrogen atom ([H]); 4.944
C-H: NC(=O)c1cc[c]cc1N + hydrogen atom ([H]); 4.875
C-H: NC(=O)c1ccc[c]c1N + hydrogen atom ([H]); 4.917
N-H: [NH]c1ccccc1C(N)=O + hydrogen atom ([H]); 4.136

NC(=O)c1ccccc1S

C-N: amino radical ([NH2]) + O=[C]c1ccccc1S; 4.221
C-C: N[C]=O + Sc1[c]cccc1; 4.364
C-S: NC(=O)c1[c]cccc1 + sulfanyl radical ([SH]); 3.721
N-H: [NH]C(=O)c1ccccc1S + hydrogen atom ([H]); 4.809
C-H: NC(=O)c1[c]cccc1S + hydrogen atom ([H]); 4.775
C-H: NC(=O)c1c[c]ccc1S + hydrogen atom ([H]); 4.924
C-H: NC(=O)c1cc[c]cc1S + hydrogen atom ([H]); 4.893
C-H: NC(=O)c1ccc[c]c1S + hydrogen atom ([H]); 4.919
S-H: NC(=O)c1ccccc1[S] + hydrogen atom ([H]); 3.552

NCc1ccccc1C(=O)O

C-N: amino radical ([NH2]) + [CH2]c1ccccc1C(=O)O; 3.265
C-C: [CH2]N + O=C(O)c1[c]cccc1; 4.187
C-C: NCc1[c]cccc1 + O=[C]O; 4.636
C-O: NCc1ccccc1[C]=O + hydroxyl radical ([OH]); 4.751
N-H: [NH]Cc1ccccc1C(=O)O + hydrogen atom ([H]); 4.425
C-H: N[CH]c1ccccc1C(=O)O + hydrogen atom ([H]); 3.469
C-H: NCc1[c]cccc1C(=O)O + hydrogen atom ([H]); 4.880
C-H: NCc1c[c]ccc1C(=O)O + hydrogen atom ([H]); 4.900
C-H: NCc1cc[c]cc1C(=O)O + hydrogen atom ([H]); 4.905
C-H: NCc1ccc[c]c1C(=O)O + hydrogen atom ([H]); 4.956
O-H: NCc1ccccc1C([O])=O + hydrogen atom ([H]); 4.778

NCc1ccccc1C1CC1

C-N: amino radical ([NH2]) + [CH2]c1ccccc1C1CC1; 3.150
C-C: [CH2]N + [c]1ccccc1C1CC1; 4.055
C-C: NCc1[c]cccc1 + [CH]1CC1; 4.826
N-H: [NH]Cc1ccccc1C1CC1 + hydrogen atom ([H]); 4.335
C-H: N[CH]c1ccccc1C1CC1 + hydrogen atom ([H]); 3.458
C-H: NCc1[c]cccc1C1CC1 + hydrogen atom ([H]); 4.855
C-H: NCc1c[c]ccc1C1CC1 + hydrogen atom ([H]); 4.888
C-H: NCc1cc[c]cc1C1CC1 + hydrogen atom ([H]); 4.868
C-H: NCc1ccc[c]c1C1CC1 + hydrogen atom ([H]); 4.826
C-H: NCc1ccccc1[C]1CC1 + hydrogen atom ([H]); 4.202
C-H: NCc1ccccc1C1[CH]C1 + hydrogen atom ([H]); 4.690

NCc1ccccc1Cc1ccccc1

C-N: amino radical ([NH2]) + [CH2]c1ccccc1Cc1ccccc1; 3.190
C-C: [CH2]N + [c]1ccccc1Cc1ccccc1; 4.152
C-C: NCc1[c]cccc1 + benzyl radical ([CH2]c1ccccc1); 3.946
C-C: [CH2]c1ccccc1CN + phenyl radical ([c]1ccccc1); 3.960
N-H: [NH]Cc1ccccc1Cc1ccccc1 + hydrogen atom ([H]); 4.343
C-H: N[CH]c1ccccc1Cc1ccccc1 + hydrogen atom ([H]); 3.524
C-H: NCc1[c]cccc1Cc1ccccc1 + hydrogen atom ([H]); 4.868
C-H: NCc1c[c]ccc1Cc1ccccc1 + hydrogen atom ([H]); 4.875
C-H: NCc1cc[c]cc1Cc1ccccc1 + hydrogen atom ([H]); 4.884
C-H: NCc1ccc[c]c1Cc1ccccc1 + hydrogen atom ([H]); 4.854
C-H: NCc1ccccc1[CH]c1ccccc1 + hydrogen atom ([H]); 3.641
C-H: NCc1ccccc1Cc1[c]cccc1 + hydrogen atom ([H]); 4.876
C-H: NCc1ccccc1Cc1c[c]ccc1 + hydrogen atom ([H]); 4.869
C-H: NCc1ccccc1Cc1cc[c]cc1 + hydrogen atom ([H]); 4.891